Torsional profiles, calculated (gas phase, the rest relaxed at each angle, atoms numbered as in the SMILES, hydrogens last, from a machine-learned potential, ±0.1 kcal/mol):

**C#C[C@@H](C)C=O**

C2-C3-C5-O6 angle (degrees)  energy (kcal/mol)
0                            1.7
30                           2.4
60                           2.9
90                           1.7
120                          0.6
150                          0.6
180                          0.8
210                          0.2
240                          0.2
270                          1.7
300                          3.0
330                          2.3

**CC(=O)C(C)C**

C1-C2-C4-C5 angle (degrees)  energy (kcal/mol)
0                            1.6
30                           0.9
60                           0.1
90                           0.0
120                          0.3
150                          0.0
180                          0.1
210                          0.0
240                          0.3
270                          0.0
300                          0.1
330                          0.9

**C#C[SiH2]OC[SiH3]**

Si3-O4-C5-Si6 angle (degrees)  energy (kcal/mol)
0                              3.2
30                             2.1
60                             1.2
90                             0.8
120                            0.5
150                            0.2
180                            0.0
210                            0.2
240                            0.5
270                            0.8
300                            1.2
330                            2.1

**ClCc1ncccn1**

Cl1-C2-C3-N4 angle (degrees)  energy (kcal/mol)
0                             1.6
30                            1.4
60                            0.6
90                            0.0
120                           0.6
150                           1.4
180                           1.6
210                           1.4
240                           0.6
270                           0.0
300                           0.6
330                           1.4

**C=CC1=C[C@@H]1N**

C1-C2-C3-C4 angle (degrees)  energy (kcal/mol)
0                            1.9
30                           2.2
60                           3.0
90                           4.2
120                          2.9
150                          0.7
180                          0.0
210                          0.8
240                          3.2
270                          4.1
300                          2.8
330                          2.1